# Bond lengths and angles (calculated, gas phase, atoms numbered as in the SMILES, hydrogens last)

## C[C@@]1(F)CCC[C@@H]2C[C@H](F)[C@@H](Br)CN[C@H]21

bond: length (Å)
C1-C2: 1.512
C2-F3: 1.412
C2-C4: 1.512
C4-C5: 1.534
C5-C6: 1.533
C6-C7: 1.527
C7-C8: 1.528
C8-C9: 1.519
C9-F10: 1.388
C9-C11: 1.516
C11-Br12: 1.955
C11-C13: 1.532
C13-N14: 1.456
N14-C15: 1.462
C15-C2: 1.541
C15-C7: 1.540

angle: value (degrees)
C1-C2-F3: 105.7
C1-C2-C4: 113.0
C1-C2-C15: 113.5
F3-C2-C4: 107.6
F3-C2-C15: 106.1
C4-C2-C15: 110.4
C2-C4-C5: 111.4
C4-C5-C6: 112.3
C5-C6-C7: 111.9
C6-C7-C8: 109.7
C6-C7-C15: 111.1
C8-C7-C15: 110.8
C7-C8-C9: 116.8
C8-C9-F10: 106.5

## C[C@@]1(F)CCC[C@@H]2C[C@H](F)[C@H](Br)CN[C@H]21

bond: length (Å)
C1-C2: 1.514
C2-F3: 1.413
C2-C4: 1.519
C4-C5: 1.526
C5-C6: 1.524
C6-C7: 1.527
C7-C8: 1.529
C8-C9: 1.518
C9-F10: 1.389
C9-C11: 1.518
C11-Br12: 1.949
C11-C13: 1.528
C13-N14: 1.461
N14-C15: 1.462
C15-C2: 1.528
C15-C7: 1.532

angle: value (degrees)
C1-C2-F3: 105.9
C1-C2-C4: 113.1
C1-C2-C15: 114.5
F3-C2-C4: 106.8
F3-C2-C15: 105.9
C4-C2-C15: 109.9
C2-C4-C5: 111.8
C4-C5-C6: 111.0
C5-C6-C7: 111.6
C6-C7-C8: 111.0
C6-C7-C15: 109.1
C8-C7-C15: 113.5
C7-C8-C9: 112.5
C8-C9-F10: 109.9